Computed positions (Å), displacements from the relaxed shape (Å), forces (eV/Å, ±0.009) and work on the way back, half of force times distance (eV), distorted molecules. Atoms in the order of the SMILES, hydrogens last

## Cc1ccc(CO[SiH2]N(C)C)cc1

atom x y z dx dy dz Fx Fy Fz work
C1 -3.421 0.448 1.766 0.000 0.000 0.000 -0.012 0.006 0.025 0.000
C2 -2.226 -0.255 1.185 0.000 0.000 0.000 1.082 0.682 1.582 0.000
C3 -0.985 -0.191 1.825 0.000 0.000 0.000 -2.233 0.320 -0.425 0.000
C4 0.127 -0.828 1.297 0.000 0.000 0.000 3.355 2.600 5.596 0.000
C5 0.400 -1.529 0.298 0.368 0.019 0.193 -12.677 -1.111 -6.823 3.002
C6 1.237 -2.253 -0.461 0.000 0.000 0.000 5.174 -2.392 -0.756 0.000
O7 2.404 -1.449 -0.443 0.000 0.000 0.000 1.893 -0.072 -0.740 0.000
Si8 2.590 -0.135 -1.419 0.000 0.000 0.000 0.079 0.067 -0.029 0.000
N9 1.715 1.273 -1.046 0.000 0.000 0.000 0.051 -0.010 -0.006 0.000
C10 2.059 2.088 0.103 0.000 0.000 0.000 0.031 -0.019 0.000 0.000
C11 0.369 1.518 -1.525 0.000 0.000 0.000 -0.056 -0.012 -0.002 0.000
C12 -1.197 -1.609 -0.539 0.000 0.000 0.000 1.710 0.594 1.873 0.000
C13 -2.316 -0.973 -0.002 0.000 0.000 0.000 1.486 -1.274 -1.377 0.000
H14 -3.304 1.530 1.708 0.000 0.000 0.000 -0.010 -0.002 -0.021 0.000
H15 -3.555 0.189 2.816 0.000 0.000 0.000 -0.002 0.005 -0.022 0.000
H16 -4.331 0.180 1.232 0.000 0.000 0.000 -0.004 -0.005 -0.005 0.000
H17 -0.894 0.362 2.752 0.000 0.000 0.000 0.094 -0.078 -0.088 0.000
H18 1.083 -0.765 1.801 0.000 0.000 0.000 0.149 0.902 1.428 0.000
H19 1.464 -3.141 0.131 0.000 0.000 0.000 0.412 -0.539 -0.354 0.000
H20 1.018 -2.583 -1.482 0.000 0.000 0.000 -0.630 0.408 0.254 0.000
H21 4.020 0.169 -1.280 0.000 0.000 0.000 -0.005 0.008 -0.002 0.000
H22 2.165 -0.525 -2.780 0.000 0.000 0.000 -0.007 -0.016 0.002 0.000
H23 1.399 1.886 0.955 0.000 0.000 0.000 -0.006 -0.009 0.003 0.000
H24 1.975 3.149 -0.144 0.000 0.000 0.000 -0.003 0.008 -0.004 0.000
H25 3.085 1.891 0.412 0.000 0.000 0.000 -0.020 0.009 0.002 0.000
H26 0.256 2.567 -1.812 0.000 0.000 0.000 0.011 0.005 0.000 0.000
H27 0.162 0.903 -2.400 0.000 0.000 0.000 -0.002 0.004 0.015 0.000
H28 -0.383 1.289 -0.762 0.000 0.000 0.000 0.015 -0.007 -0.011 0.000
H29 -1.287 -2.154 -1.471 0.000 0.000 0.000 0.172 -0.050 -0.037 0.000
H30 -3.265 -1.032 -0.519 0.000 0.000 0.000 -0.047 -0.019 -0.077 0.000

Sum of the work: 3.002 eV. Energy above the relaxed shape: 3.801 eV

## C=CCSCc1cccs1

atom x y z dx dy dz Fx Fy Fz work
C1 1.869 1.447 -1.053 0.055 0.056 0.074 -10.385 -10.178 -1.435 0.624
C2 2.306 0.284 -0.673 -0.086 0.011 0.015 5.308 0.468 1.530 0.214
C3 1.803 -1.026 -0.686 0.094 0.027 -0.019 -6.056 -1.383 -0.167 0.302
S4 1.517 -1.702 1.005 0.015 -0.011 -0.011 0.384 -0.010 0.181 -0.002
C5 0.412 -0.489 1.693 0.047 -0.046 0.021 -2.201 0.412 -2.382 0.086
C6 -0.946 -0.386 0.841 -0.026 -0.056 -0.079 4.236 1.675 3.123 0.225
C7 -1.502 0.766 0.486 -0.006 -0.048 0.046 -3.046 5.079 -2.902 0.180
C8 -2.828 0.595 -0.214 -0.095 0.016 0.009 3.278 -5.007 1.267 0.190
C9 -3.030 -0.989 -0.308 0.035 -0.244 -0.071 11.863 14.958 5.030 1.796
S10 -1.910 -1.590 0.531 -0.028 0.117 -0.013 2.470 -8.344 2.293 0.538
H11 0.758 1.325 -1.436 -0.044 -0.055 0.075 2.165 1.100 0.428 0.062
H12 2.331 2.206 -1.075 -0.007 -0.130 0.047 6.012 10.241 -0.045 0.688
H13 3.325 0.280 -0.228 -0.077 -0.020 0.067 -0.324 0.208 -0.304 0.000
H14 0.694 -0.940 -1.209 -0.040 0.063 -0.056 2.506 -0.749 1.001 0.102
H15 2.336 -1.875 -1.054 0.031 -0.061 0.118 0.743 0.090 -0.948 0.047
H16 0.208 -0.691 2.711 0.010 0.057 0.005 -0.177 -0.610 0.948 0.016
H17 0.791 0.518 1.657 -0.063 -0.012 -0.023 0.497 0.310 -0.129 0.016
H18 -0.999 1.827 0.548 0.044 0.041 -0.014 -1.054 -2.349 0.106 0.072
H19 -3.435 1.290 -0.723 -0.096 -0.061 -0.052 -0.414 0.714 -0.304 -0.006
H20 -3.751 -1.239 -0.642 0.184 -0.032 0.031 -15.808 -6.625 -7.290 1.461

Sum of the work: 6.610 eV. Energy above the relaxed shape: 6.195 eV

## Cc1ccc(CO/C=C\CC(=O)O)cc1

atom x y z dx dy dz Fx Fy Fz work
C1 -1.858 -1.227 3.623 -0.016 0.002 0.022 0.478 -0.977 -1.435 0.021
C2 -1.199 -1.359 2.235 0.023 -0.006 -0.002 -1.376 1.353 -0.281 0.020
C3 -0.347 -2.394 1.929 -0.004 0.000 -0.015 0.266 -0.146 -0.155 -0.001
C4 0.257 -2.468 0.653 -0.002 0.019 -0.040 0.153 -0.635 1.231 0.031
C5 0.001 -1.527 -0.305 0.021 0.025 -0.007 0.079 -0.470 -0.529 0.003
C6 0.595 -1.683 -1.687 -0.008 -0.001 -0.024 1.352 0.700 1.512 0.024
O7 0.902 -0.403 -2.255 0.028 0.017 0.008 -1.055 -1.491 -0.704 0.030
C8 1.838 0.272 -1.615 -0.007 -0.018 0.013 1.242 2.580 0.549 0.024
C9 1.884 1.638 -1.699 -0.022 0.019 -0.006 2.128 -2.245 0.916 0.047
C10 0.909 2.449 -2.410 0.044 -0.005 -0.025 -2.816 -0.480 1.342 0.078
C11 -0.018 3.083 -1.328 -0.020 -0.057 0.031 5.905 1.891 -2.442 0.151
O12 -1.093 2.827 -1.048 0.028 -0.002 0.013 -5.642 -1.957 1.336 0.068
O13 0.644 4.119 -0.771 -0.010 -0.039 -0.013 -0.442 1.033 1.320 0.027
C14 -0.884 -0.504 -0.005 0.015 0.005 0.009 -0.139 0.228 -0.518 0.003
C15 -1.497 -0.387 1.199 -0.009 0.028 -0.042 1.312 -2.518 2.046 0.084
H16 -2.805 -0.723 3.574 -0.013 -0.021 0.023 -0.423 0.182 -0.129 0.001
H17 -1.998 -2.215 4.066 0.019 -0.006 0.023 -0.006 0.150 -0.009 0.001
H18 -1.212 -0.662 4.245 -0.023 0.012 -0.030 0.585 0.543 0.765 0.015
H19 -0.145 -3.141 2.698 -0.028 -0.009 -0.005 0.078 0.111 -0.335 0.001
H20 0.949 -3.284 0.472 -0.001 0.013 -0.018 -0.034 0.039 -0.143 -0.002
H21 1.508 -2.311 -1.582 -0.015 -0.040 0.021 -0.350 0.424 -0.299 0.009
H22 -0.072 -2.163 -2.339 0.003 0.016 0.016 -0.877 -0.460 -0.997 0.013
H23 2.608 -0.283 -1.061 0.025 0.011 0.029 -0.411 0.124 -0.212 0.008
H24 2.759 2.112 -1.213 0.031 -0.002 -0.014 -0.761 -0.227 -0.337 0.009
H25 1.327 3.224 -2.984 -0.012 0.010 0.022 0.532 0.911 -0.749 0.007
H26 0.205 1.836 -2.976 -0.017 0.005 0.021 0.422 -0.012 -0.299 0.007
H27 0.017 4.522 -0.112 -0.034 0.014 -0.021 0.889 -0.545 -0.835 0.010
H28 -1.131 0.216 -0.735 -0.016 -0.024 0.029 -0.065 0.697 -0.868 0.020
H29 -2.152 0.395 1.402 0.012 -0.010 -0.044 -1.023 1.196 0.261 0.018

Sum of the work: 0.725 eV. Energy above the relaxed shape: 0.715 eV

## CC#CCO/C=C/B(O)O

atom x y z dx dy dz Fx Fy Fz work
C1 -1.181 2.565 2.194 0.014 0.020 -0.020 0.108 -2.269 1.189 0.034
C2 -0.320 2.154 1.092 0.017 -0.012 -0.005 -2.126 1.073 2.707 0.031
C3 0.371 1.870 0.187 -0.004 0.024 0.009 2.281 -1.163 -3.015 0.032
C4 1.234 1.472 -0.932 -0.018 0.008 -0.004 1.035 0.110 0.729 0.010
O5 2.056 0.313 -0.657 0.001 -0.013 -0.018 -0.663 0.771 0.260 0.008
C6 1.388 -0.858 -0.591 -0.041 0.011 0.021 3.654 -0.610 0.016 0.078
C7 0.140 -1.128 -0.829 0.013 0.008 -0.034 -2.150 -1.218 0.044 0.020
B8 -0.373 -2.578 -0.736 -0.013 0.022 -0.001 -0.190 -1.323 0.200 0.013
O9 -1.721 -2.991 -0.849 -0.047 -0.032 0.052 0.684 1.889 -0.341 0.055
O10 0.553 -3.589 -0.500 0.017 0.016 0.010 -0.817 0.596 -0.172 0.003
H11 -1.857 3.324 1.903 0.037 0.001 -0.009 -0.687 0.714 -0.248 0.011
H12 -0.594 2.889 3.054 0.007 -0.035 0.010 0.061 0.238 -0.181 0.005
H13 -1.757 1.663 2.598 0.011 -0.026 0.033 0.548 1.204 -0.742 0.025
H14 1.929 2.273 -1.191 -0.033 0.011 -0.057 0.063 -0.149 0.309 0.011
H15 0.695 1.279 -1.822 0.027 0.001 0.010 -0.917 -0.269 -0.834 0.017
H16 2.138 -1.664 -0.415 -0.004 -0.007 0.001 -0.814 0.659 -0.019 0.001
H17 -0.559 -0.355 -0.962 0.011 -0.032 -0.006 -0.755 1.024 -0.287 0.020
H18 -2.272 -2.203 -1.075 -0.022 0.008 -0.019 0.606 -1.186 0.362 0.015
H19 0.093 -4.429 -0.463 -0.010 0.032 0.031 0.080 -0.090 0.022 0.001

Sum of the work: 0.390 eV. Energy above the relaxed shape: 0.386 eV